## Computed heats of reaction (isolated molecules, 298.15 K, ±3 kJ/mol)

reaction                                                                     type                                             ΔH (kJ/mol)  Gibbs energy of reaction (kJ/mol)  log10 K
N#Cc1ccc(F)s1 + O[N+](=O)[O-] → N#Cc1sc(F)cc1[N+](=O)[O-] + O                nitration of the aromatic ring with nitric acid  -93.5        -87.9                              15.4
N#Cc1ccc(F)s1 + O → NC(=O)c1ccc(F)s1                                         addition of water to the C≡N bond                -83.9        -37.3                              6.5
COc1ccc(F)cc1 + O[N+](=O)[O-] → COc1ccc(F)c([N+](=O)[O-])c1 + O              nitration of the aromatic ring with nitric acid  -99.8        -94.1                              16.5
COc1ccc(F)cc1 + O[N+](=O)[O-] → COc1ccc(F)cc1[N+](=O)[O-] + O                nitration of the aromatic ring with nitric acid  -98.4        -93.3                              16.3
C#CC1CCN([N+](=O)[O-])C(=O)C1 + C → C#C + CC1CCN([N+](=O)[O-])C(=O)C1        exchange of groups with methane                  20.3         20.9                               -3.7
C#CC1CCN([N+](=O)[O-])C(=O)C1 + ClCl → C#CC1CC(=O)N([N+](=O)[O-])CC1Cl + Cl  chlorination of a saturated carbon               -119.3       -115.8                             20.3
O=[N+]([O-])c1ccc(COO)cc1 + ClCl → O=[N+]([O-])c1ccc(COO)c(Cl)c1 + Cl        chlorination of the aromatic ring                -119.2       -115.6                             20.3
O=[N+]([O-])c1ccc(COO)cc1 + C → COO + Cc1ccc([N+](=O)[O-])cc1                exchange of groups with methane                  15.1         3.2                                -0.6